## Calculated geometry and vibrations (gas phase, Å, at the energy minimum)

### N[C@@H]1N[C@@H]1S, C2H6N2S

Harmonic vibrations (cm^-1): 179, 229, 318, 344, 462, 534, 678, 779, 852, 893, 928, 1015, 1063, 1138, 1180, 1210, 1288, 1300, 1359, 1438, 1657, 2689, 3116, 3174, 3491, 3503, 3585
Zero-point energy: 229.7 kJ/mol
Entropy at 298.15 K (vibrations below 60 cm^-1 counted as 60): 314.1 J/(mol K)
Rotational constants (GHz): 7.045, 3.137, 2.479

11
N[C@@H]1N[C@@H]1S C2H6N2S
N -0.749 -0.174 1.106
C -0.686 0.070 -0.305
N 0.044 -0.905 -1.125
C 0.629 0.420 -0.886
S 2.083 0.654 0.116
H -1.490 -0.829 1.316
H -0.954 0.684 1.604
H -1.575 0.457 -0.792
H 0.496 -1.563 -0.497
H 0.657 1.054 -1.761
H 1.544 0.131 1.225

### NC[C@@H]1N[C@H]1C(F)(F)F, C4H7F3N2

Harmonic vibrations (cm^-1): 63, 112, 136, 219, 234, 274, 344, 385, 445, 542, 580, 599, 680, 804, 851, 858, 882, 989, 1021, 1052, 1100, 1126, 1146, 1185, 1199, 1228, 1229, 1289, 1302, 1327, 1393, 1439, 1513, 1518, 1648, 2987, 3074, 3164, 3202, 3514, 3518, 3607
Zero-point energy: 321.7 kJ/mol
Entropy at 298.15 K (vibrations below 60 cm^-1 counted as 60): 384.9 J/(mol K)
Rotational constants (GHz): 3.290, 0.937, 0.923

16
NC[C@@H]1N[C@H]1C(F)(F)F C4H7F3N2
N 1.918 1.057 0.453
C 0.962 1.297 -0.618
C -0.291 0.494 -0.393
N -0.751 0.397 1.001
C -0.250 -0.798 0.316
C -1.216 -1.868 -0.070
F -1.475 -2.690 0.954
F -2.393 -1.367 -0.475
F -0.737 -2.619 -1.067
H 2.762 1.589 0.297
H 1.519 1.362 1.332
H 1.410 0.986 -1.563
H 0.670 2.348 -0.724
H -1.057 0.606 -1.149
H -1.765 0.379 1.025
H 0.695 -1.174 0.681

### NC[C@@H]1N[C@@H]1C=O, C4H8N2O

Harmonic vibrations (cm^-1): 77, 155, 195, 240, 272, 295, 448, 482, 748, 781, 824, 845, 924, 948, 994, 1053, 1081, 1089, 1147, 1183, 1213, 1247, 1294, 1344, 1389, 1407, 1425, 1468, 1519, 1662, 1753, 2956, 3030, 3083, 3163, 3176, 3454, 3504, 3592
Zero-point energy: 331.7 kJ/mol
Entropy at 298.15 K (vibrations below 60 cm^-1 counted as 60): 351.4 J/(mol K)
Rotational constants (GHz): 3.809, 2.264, 1.762

15
NC[C@@H]1N[C@@H]1C=O C4H8N2O
N 0.329 -0.822 -1.872
C 0.230 0.443 -1.149
C -0.916 0.375 -0.182
N -0.995 1.273 0.957
C -0.752 -0.150 1.219
C 0.591 -0.564 1.671
O 1.561 0.163 1.654
H 0.969 -0.734 -2.650
H 0.706 -1.541 -1.268
H 0.008 1.227 -1.873
H 1.142 0.732 -0.619
H -1.873 0.156 -0.638
H -0.097 1.742 1.064
H -1.578 -0.696 1.653
H 0.675 -1.602 2.034

### NC[C@@H]1N[C@H]1CO, C4H10N2O

Harmonic vibrations (cm^-1): 96, 108, 180, 222, 260, 331, 397, 470, 530, 639, 787, 825, 870, 888, 949, 1004, 1033, 1063, 1104, 1119, 1142, 1161, 1187, 1234, 1248, 1285, 1353, 1366, 1390, 1397, 1452, 1493, 1502, 1521, 1666, 3004, 3028, 3081, 3086, 3134, 3151, 3502, 3512, 3588, 3744
Zero-point energy: 395.4 kJ/mol
Entropy at 298.15 K (vibrations below 60 cm^-1 counted as 60): 359.4 J/(mol K)
Rotational constants (GHz): 5.440, 1.463, 1.345

17
NC[C@@H]1N[C@H]1CO C4H10N2O
N 0.013 2.539 0.658
C 0.565 1.279 1.138
C -0.115 0.044 0.609
N 0.594 -1.248 0.657
C 0.365 -0.579 -0.637
C -0.558 -1.343 -1.554
O -1.538 -2.044 -0.825
H -0.941 2.647 0.975
H -0.017 2.543 -0.354
H 1.624 1.241 0.868
H 0.519 1.287 2.228
H -1.171 -0.047 0.836
H 1.550 -1.106 0.963
H 1.224 -0.118 -1.113
H 0.038 -2.029 -2.166
H -1.077 -0.658 -2.224
H -1.076 -2.409 -0.060

### NC[C@@H]1N[C@@H]1[N+](=O)[O-], C3H7N3O2

Harmonic vibrations (cm^-1): 61, 80, 198, 224, 254, 328, 433, 468, 520, 686, 766, 808, 844, 858, 919, 970, 1031, 1081, 1090, 1150, 1175, 1216, 1231, 1287, 1331, 1364, 1396, 1414, 1468, 1524, 1606, 1668, 3029, 3086, 3171, 3228, 3482, 3509, 3598
Zero-point energy: 314.3 kJ/mol
Entropy at 298.15 K (vibrations below 60 cm^-1 counted as 60): 367.4 J/(mol K)
Rotational constants (GHz): 2.879, 1.813, 1.444

15
NC[C@@H]1N[C@@H]1[N+](=O)[O-] C3H7N3O2
N -0.681 0.747 -1.789
C 0.115 1.082 -0.613
C -0.585 0.549 0.607
N 0.121 0.303 1.871
C -0.353 -0.826 1.115
N 0.635 -1.648 0.389
O 1.807 -1.301 0.401
O 0.193 -2.628 -0.189
H -0.621 -0.244 -1.987
H -0.331 1.231 -2.604
H 0.153 2.168 -0.526
H 1.147 0.721 -0.643
H -1.593 0.921 0.734
H 1.125 0.378 1.722
H -1.134 -1.453 1.511

### NC[C@@H]1N[C@H]1[N+](=O)[O-], C3H7N3O2

Harmonic vibrations (cm^-1): 82, 116, 176, 230, 261, 296, 405, 495, 593, 723, 726, 822, 859, 875, 920, 987, 1044, 1058, 1096, 1120, 1164, 1206, 1225, 1294, 1302, 1332, 1402, 1437, 1476, 1515, 1613, 1651, 2988, 3078, 3161, 3252, 3502, 3516, 3608
Zero-point energy: 314.6 kJ/mol
Entropy at 298.15 K (vibrations below 60 cm^-1 counted as 60): 362.9 J/(mol K)
Rotational constants (GHz): 4.870, 1.235, 1.130

15
NC[C@@H]1N[C@H]1[N+](=O)[O-] C3H7N3O2
N -1.422 1.300 0.805
C -0.804 1.246 -0.510
C 0.022 -0.004 -0.646
N -0.524 -1.220 -0.034
C 0.659 -0.621 0.536
N 1.943 -1.297 0.275
O 2.873 -1.001 1.005
O 1.994 -2.092 -0.655
H -2.062 0.524 0.912
H -1.951 2.153 0.912
H -1.519 1.262 -1.342
H -0.149 2.109 -0.626
H 0.557 -0.131 -1.579
H -0.239 -2.028 -0.579
H 0.622 -0.200 1.526